# Computed bond dissociation enthalpies of CCC1CC(S)C(=O)O1 (isolated molecules, 298.15 K, from a machine-learned potential, ±0.5 kcal/mol)

| bond | radicals formed | bond dissociation enthalpy (kcal/mol) |
| --- | --- | --- |
| C-C | methyl radical ([CH3]) + [CH2]C1CC(S)C(=O)O1 | 91.3 |
| C-C | ethyl radical ([CH2]C) + O=C1O[CH]CC1S | 90.2 |
| C-S | CCC1C[CH]C(=O)O1 + sulfanyl radical ([SH]) | 68.6 |
| C-H | [CH2]CC1CC(S)C(=O)O1 + hydrogen atom ([H]) | 102.0 |
| C-H | C[CH]C1CC(S)C(=O)O1 + hydrogen atom ([H]) | 99.9 |
| C-H | CC[C]1CC(S)C(=O)O1 + hydrogen atom ([H]) | 97.1 |
| C-H | CCC1[CH]C(S)C(=O)O1 + hydrogen atom ([H]) | 99.2 |
| C-H | CCC1C[C](S)C(=O)O1 + hydrogen atom ([H]) | 84.0 |
| S-H | CCC1CC([S])C(=O)O1 + hydrogen atom ([H]) | 88.6 |